Reaction enthalpies from bond strengths (calculated, gas phase, 298.15 K, bond dissociation enthalpies in kJ/mol, machine-learned potential, ±3 kJ/mol)

C#Cc1c(C(=O)O)cccc1C(C)(C)C + chloromethane, CCl -> C#Cc1c(C(=O)OC)cccc1C(C)(C)C + hydrogen chloride, Cl: ΔH 9.4 kJ/mol
  broken: O-H in C#Cc1c(C(=O)O)cccc1C(C)(C)C 445.1, C-Cl in chloromethane, CCl 349.7
  formed: O-C in C#Cc1c(C(=O)OC)cccc1C(C)(C)C 354.3, H-Cl in hydrogen chloride, Cl 431.1

C#Cc1c(CO)cccc1S(C)(=O)=O + hydrogen chloride, Cl -> chloroacetylene, C#CCl + CS(=O)(=O)c1cccc(CO)c1: ΔH 77.0 kJ/mol
  broken: C-C in C#Cc1c(CO)cccc1S(C)(=O)=O 582.9, Cl-H in hydrogen chloride, Cl 431.1
  formed: C-Cl in chloroacetylene, C#CCl 458.6, C-H in CS(=O)(=O)c1cccc(CO)c1 478.4